**Bond dissociation enthalpies (calculated, gas phase, 298.15 K, from a machine-learned potential, ±2 kJ/mol)**

CC#CC=CC(C)(C)C:

bond,radicals formed,bond dissociation enthalpy (kJ/mol)
C-C,CC#CC=C[C](C)C + [CH3] (methyl radical),288.0
C-H,[CH2]C#CC=CC(C)(C)C + [H] (hydrogen atom),366.0
C-H,CC#C[C]=CC(C)(C)C + [H] (hydrogen atom),418.9
C-C,[CH]=CC#CC + C[C](C)C (tert-butyl radical),419.1
C-H,[CH2]C(C)(C)C=CC#CC + [H] (hydrogen atom),427.9
C-H,CC#CC=[C]C(C)(C)C + [H] (hydrogen atom),458.7
C-C,[CH3] (methyl radical) + [C]#CC=CC(C)(C)C,510.9
C-C,[C]#CC + [CH]=CC(C)(C)C,575.3

CC#CC=CC(C)=O:

bond,radicals formed,bond dissociation enthalpy (kJ/mol)
C-C,CC#CC=C[C]=O + [CH3] (methyl radical),352.2
C-H,[CH2]C#CC=CC(C)=O + [H] (hydrogen atom),363.3
C-H,[CH2]C(=O)C=CC#CC + [H] (hydrogen atom),400.7
C-C,[CH]=CC#CC + C[C]=O (acetyl radical),410.4
C-H,CC#C[C]=CC(C)=O + [H] (hydrogen atom),415.2
C-H,CC#CC=[C]C(C)=O + [H] (hydrogen atom),470.0
C-C,[CH3] (methyl radical) + [C]#CC=CC(C)=O,523.8
C-C,[C]#CC + [CH]=CC(C)=O,576.1

CC#CC=CC(F)(F)F:

bond,radicals formed,bond dissociation enthalpy (kJ/mol)
C-H,[CH2]C#CC=CC(F)(F)F + [H] (hydrogen atom),369.4
C-H,CC#C[C]=CC(F)(F)F + [H] (hydrogen atom),425.6
C-C,[CH]=CC#CC + F[C](F)F,464.5
C-F,CC#CC=C[C](F)F + [F] (fluorine atom),464.6
C-H,CC#CC=[C]C(F)(F)F + [H] (hydrogen atom),482.5
C-C,[CH3] (methyl radical) + [C]#CC=CC(F)(F)F,532.9
C-C,[C]#CC + [CH]=CC(F)(F)F,582.2

CC#CC=CCO:

bond,radicals formed,bond dissociation enthalpy (kJ/mol)
C-O,[CH2]C=CC#CC + [OH] (hydroxyl radical),313.4
C-H,CC#CC=C[CH]O + [H] (hydrogen atom),320.5
C-H,[CH2]C#CC=CCO + [H] (hydrogen atom),366.9
C-C,[CH]=CC#CC + [CH2]O,417.5
C-H,CC#C[C]=CCO + [H] (hydrogen atom),422.9
O-H,CC#CC=CC[O] + [H] (hydrogen atom),440.7
C-H,CC#CC=[C]CO + [H] (hydrogen atom),461.9
C-C,[CH3] (methyl radical) + [C]#CC=CCO,514.6
C-C,[C]#CC + [CH]=CCO,577.6